**Acidities (calculated, gas phase, 298.15 K, ±0.5 kcal/mol)**

**CC(=O)Nc1c[nH]c(C(=O)O)n1**

| ion formed | atom | deprotonation enthalpy (kcal/mol) |
| --- | --- | --- |
| CC(=O)Nc1c[n-]c(C(=O)O)n1 | N | 330.5 |
| CC(=O)Nc1c[nH]c(C(=O)[O-])n1 | O | 334.2 |
| CC(=O)[N-]c1c[nH]c(C(=O)O)n1 | N | 341.6 |
| [CH2-]C(=O)Nc1c[nH]c(C(=O)O)n1 | C | 362.2 |

**CC(=O)Nc1c[nH]c(C(C)=O)n1**

| ion formed | atom | deprotonation enthalpy (kcal/mol) |
| --- | --- | --- |
| CC(=O)Nc1c[n-]c(C(C)=O)n1 | N | 337.3 |
| CC(=O)[N-]c1c[nH]c(C(C)=O)n1 | N | 346.9 |
| [CH2-]C(=O)c1nc(NC(C)=O)c[nH]1 | C | 355.6 |
| [CH2-]C(=O)Nc1c[nH]c(C(C)=O)n1 | C | 366.0 |